Conformers (computed, isolated molecules, atoms numbered as in the SMILES, hydrogens last, ±0.1 kcal/mol)

CC(C)(C)c1cccc(/C=N/c2ccno2)c1

conformer: shape, ΔE (kcal/mol)
1: C1-C2-C5-C6 -60°; C8-C9-C10-N11 179°; C10-N11-C12-C13 178°, 0.00
2: C1-C2-C5-C6 0°; C8-C9-C10-N11 179°; C10-N11-C12-C13 179°, 0.12
3: C1-C2-C5-C6 0°; C8-C9-C10-N11 0°; C10-N11-C12-C13 180°, 0.20

CC(C)(C)c1cccc(Cc2cc(N(N)CN)ccc2/C=N/O)n1

1: C1-C2-C5-C6 -75°; C8-C9-C10-C11 100°; C9-C10-C11-C12 82°; C12-C13-N14-N15 156°; C13-N14-N15-H40 -35°, 0.00
2: C1-C2-C5-C6 169°; C8-C9-C10-C11 -114°; C9-C10-C11-C12 -83°; C12-C13-N14-N15 11°; C13-N14-N15-H40 -76°, 0.22
3: C1-C2-C5-C6 6°; C8-C9-C10-C11 82°; C9-C10-C11-C12 -98°; C12-C13-N14-N15 -150°; C13-N14-N15-H40 -83°, 0.38
4: C1-C2-C5-C6 178°; C8-C9-C10-C11 -100°; C9-C10-C11-C12 -82°; C12-C13-N14-N15 150°; C13-N14-N15-H40 -33°, 0.94

CC(C)(C)c1cccc(Cl)c1CO

1: C1-C2-C5-C6 -5°; C9-C11-C12-O13 76°; C11-C12-O13-H28 -67°, 0.00
2: C1-C2-C5-C6 30°; C9-C11-C12-O13 113°; C11-C12-O13-H28 -160°, 4.64

CC(C)(C)c1cccc(Cl)c1F

1: C1-C2-C5-C6 -119°, 0.00
2: C1-C2-C5-C6 180°, 2.70